Computed tautomers (gas phase, 298.15 K, ±2 kJ/mol)

tautomer A: tautomer B | ΔH (A to B) (kJ/mol) | ΔG (A to B) (kJ/mol) | B at equilibrium (%)
CN(C)C1C=NC=CC1=O: CN(C)c1cnccc1O | -105.1 | -103.0 | >99
CN(C)c1c[nH]ccc1=O: CN(C)c1cnccc1O | -20.7 | -21.4 | >99
C=C(O)c1cnccc1C(=O)OC: COC(=O)c1ccncc1C(C)=O | -40.8 | -43.8 | >99
COC(=O)c1ccncc1C(=N)O: COC(=O)c1ccncc1C(N)=O | -50.1 | -49.8 | >99
COC(=O)C1C=CN=CC1=N: COC(=O)c1ccncc1N | -148.5 | -145.2 | >99
C=C(O)N=C1C=NC=CC1C(=O)OC: COC(=O)c1ccncc1NC(C)=O | -233.4 | -235.2 | >99
COC(=O)c1ccncc1N=C(C)O: COC(=O)c1ccncc1NC(C)=O | -54.8 | -55.7 | >99
C=C(O)Nc1cnccc1C(=O)OC: COC(=O)c1ccncc1NC(C)=O | -104.4 | -106.6 | >99
COC(=O)C1C=CN=CC1=O: COC(=O)c1ccncc1O | -130.5 | -125.0 | >99
C=C(O)Oc1cnccc1C(=O)OC: COC(=O)c1ccncc1OC(C)=O | -102.8 | -105.8 | >99
C=C(O)c1ccncc1C(=O)OC: COC(=O)c1cnccc1C(C)=O | -39.6 | -43.8 | >99